Calculated conformers (gas phase, atoms numbered as in the SMILES, hydrogens last, ±0.1 kcal/mol):

**OCc1cscn1**

conformer,shape,ΔE (kcal/mol)
1,H8-O1-C2-C3 48°; O1-C2-C3-C4 129°,0.00
2,H8-O1-C2-C3 -180°; O1-C2-C3-C4 -1°,0.79

**OCc1nc(-c2ccccc2)cs1**

conformer,shape,ΔE (kcal/mol)
1,H14-O1-C2-C3 18°; O1-C2-C3-N4 -15°; N4-C5-C6-C7 -161°; hydrogen bond O1-H···N4 2.11 Å,0.00
2,H14-O1-C2-C3 -163°; O1-C2-C3-N4 -165°; N4-C5-C6-C7 -164°,1.25
3,H14-O1-C2-C3 -60°; O1-C2-C3-N4 -91°; N4-C5-C6-C7 -168°,2.27

**OCc1nc(Br)cs1**

conformer,shape,ΔE (kcal/mol)
1,H9-O1-C2-C3 -25°; O1-C2-C3-N4 22°; hydrogen bond O1-H···N4 2.17 Å,0.00
2,H9-O1-C2-C3 -168°; O1-C2-C3-N4 -169°,0.72
3,H9-O1-C2-C3 -61°; O1-C2-C3-N4 -91°,2.27

**OCc1nc(C(F)(F)F)cs1**

conformer,shape,ΔE (kcal/mol)
1,H12-O1-C2-C3 26°; O1-C2-C3-N4 -22°; N4-C5-C6-F7 -60°; hydrogen bond O1-H···N4 2.18 Å,0.00
2,H12-O1-C2-C3 -171°; O1-C2-C3-N4 -170°; N4-C5-C6-F7 -60°,0.39
3,H12-O1-C2-C3 -69°; O1-C2-C3-N4 -102°; N4-C5-C6-F7 60°,2.36
4,H12-O1-C2-C3 -69°; O1-C2-C3-N4 -101°; N4-C5-C6-F7 0°,4.13